## Geometry and vibrations (computed, gas phase, Å, at the energy minimum)

### C=Cc1coc(S(C)(=O)=O)c1C(C)(C)/C=N\O, C11H15NO4S

32
C=Cc1coc(S(C)(=O)=O)c1C(C)(C)/C=N\O C11H15NO4S
N 1.2319 -2.3443 -0.4268
C -0.1504 0.3740 0.0566
C -0.6300 -0.9748 0.5606
C -0.1146 0.8011 -1.2456
C 0.4518 1.7193 2.2705
C -0.2838 -1.2230 2.0361
C 0.2865 1.5190 0.8246
O -1.2512 -1.0925 -2.5778
H 1.0207 0.9829 2.8205
H 0.9967 -0.8957 -4.3332
H -2.4688 -0.9375 -0.6088
H -0.7950 -0.5040 2.6735
H 0.7867 -1.1735 2.2136
H 1.7974 0.4054 -3.4041
C 1.1464 -0.4627 -3.3461
C -0.0185 2.7950 2.9065
H -0.6143 3.5351 2.3900
H -2.5185 -1.9999 0.8077
O 2.0566 -1.3517 0.1445
C -0.0065 -2.1056 -0.2334
H 2.9343 -1.6946 -0.0385
C -2.1579 -1.0435 0.4261
H -2.6104 -0.2486 1.0182
C 0.5642 2.4943 -0.0832
H -0.6308 -2.2190 2.3099
H -0.6591 -2.8472 -0.6761
H 0.9420 3.4939 0.0345
S -0.4433 0.0693 -2.8043
H 0.1750 2.9487 3.9579
H 1.5214 -1.2071 -2.6484
O -0.8914 1.1031 -3.6815
O 0.3333 2.0838 -1.3433

Vibrational wavenumbers, cm⁻¹: 42, 74, 78, 85, 92, 145, 160, 166, 194, 212, 226, 238, 251, 270, 299, 306, 314, 322, 345, 361, 394, 402, 422, 448, 511, 534, 539, 583, 626, 643, 693, 697, 725, 760, 786, 822, 880, 892, 931, 944, 957, 964, 977, 983, 992, 1022, 1048, 1057, 1107, 1159, 1183, 1198, 1216, 1240, 1256, 1307, 1325, 1338, 1354, 1369, 1372, 1386, 1401, 1424, 1456, 1459, 1464, 1493, 1504, 1510, 1526, 1543, 1616, 1679, 1699, 3038, 3048, 3055, 3111, 3121, 3149, 3154, 3159, 3162, 3174, 3187, 3190, 3244, 3278, 3837
Zero-point energy: 6.875 eV
Entropy at 298.15 K (vibrations below 60 cm^-1 counted as 60): 552.3 J/(mol K)
Rotational constants (GHz): 0.604, 0.400, 0.317

### C=Cc1coc(S(N)(=O)=O)c1N(C#N)C(C)=O, C9H9N3O4S

26
C=Cc1coc(S(N)(=O)=O)c1N(C#N)C(C)=O C9H9N3O4S
H -3.6602 0.6508 -1.0791
C 1.4437 0.7317 -0.3782
C 2.4410 0.0119 1.4094
H -0.9965 -2.3382 1.5511
H 1.2644 3.7346 -0.6864
C -1.6735 0.3582 -0.4549
C -0.2461 -2.4245 2.3213
H 1.5882 -1.8544 3.1322
O 0.2131 1.1572 -2.5330
O 2.5481 0.8901 0.3817
H -3.2498 -1.0617 -0.7873
S 1.2241 1.7923 -1.7587
C 0.8795 -1.7048 2.3266
C -2.8952 -0.1102 -1.1787
N 0.5922 3.1654 -1.1796
O -1.5260 1.4585 0.0178
H -0.4328 -3.1381 3.1092
H 3.2624 -0.0037 2.1023
N -0.6351 -0.5924 -0.3483
H -2.6478 -0.2527 -2.2306
H -0.2803 3.0138 -0.6850
N -0.8818 -2.8620 -1.3798
C 1.2820 -0.7032 1.3496
C -0.7558 -1.8056 -0.9192
C 0.6307 -0.2164 0.1637
O 2.5115 2.1033 -2.2661

Vibrational wavenumbers, cm⁻¹: 37, 58, 62, 81, 96, 111, 125, 139, 154, 169, 203, 227, 271, 302, 317, 363, 373, 384, 435, 476, 496, 513, 524, 536, 556, 584, 598, 606, 636, 676, 678, 727, 742, 810, 897, 909, 932, 963, 1010, 1029, 1058, 1061, 1114, 1152, 1183, 1204, 1229, 1276, 1296, 1322, 1340, 1411, 1433, 1444, 1461, 1472, 1488, 1574, 1596, 1622, 1699, 1790, 2297, 3058, 3133, 3162, 3176, 3184, 3265, 3281, 3495, 3632
Zero-point energy: 5.004 eV
Entropy at 298.15 K (vibrations below 60 cm^-1 counted as 60): 546.3 J/(mol K)
Rotational constants (GHz): 0.611, 0.425, 0.315